# Electron affinities of radicals (calculated, isolated molecules, 298.15 K, ±0.019 eV)

| radical | anion | electron affinity (eV) |
| --- | --- | --- |
| [NH]CC(=O)CN | [NH-]CC(=O)CN | 1.281 |
| N[CH]C(=O)CN | N[CH-]C(=O)CN | 1.216 |
| [S]CC=CCBr | [S-]CC=CCBr | 2.386 |
| [C]#CC1CC(N)OC1=O | [C-]#CC1CC(N)OC1=O | 3.404 |
| C#C[C]1CC(N)OC1=O | C#C[C-]1CC(N)OC1=O | 2.141 |
| [NH]CC1CSCS1 | [NH-]CC1CSCS1 | 1.225 |